Vibrations of COCc1cccc(/C=C/Cc2ccccc2)c1, C17H18O, computed (gas phase, harmonic):

Harmonic vibrations (cm^-1): 3, 15, 17, 36, 77, 88, 107, 148, 161, 229, 241, 251, 276, 297, 344, 402, 410, 426, 436, 460, 500, 529, 592, 621, 631, 652, 707, 711, 760, 769, 794, 819, 858, 860, 902, 916, 927, 929, 950, 968, 987, 988, 996, 1005, 1014, 1019, 1036, 1050, 1086, 1101, 1116, 1144, 1172, 1182, 1185, 1186, 1194, 1198, 1222, 1226, 1267, 1293, 1299, 1328, 1329, 1340, 1350, 1364, 1371, 1395, 1474, 1480, 1484, 1489, 1497, 1500, 1517, 1521, 1532, 1630, 1633, 1652, 1655, 1704, 2994, 2998, 3031, 3061, 3077, 3093, 3132, 3142, 3151, 3170, 3171, 3172, 3173, 3185, 3185, 3194, 3201, 3206
Zero-point energy: 190.7 kcal/mol
Entropy at 298.15 K (vibrations below 60 cm^-1 counted as 60): 550.6 J/(mol K)
Rotational constants (GHz): 0.722, 0.167, 0.149